Calculated geometry (gas phase, Å, at the energy minimum)

42
C13H23BrFNO2S
H 0.6559 -3.4554 -2.7636
H 0.1496 0.2813 -3.4073
C 2.0563 0.6912 3.4124
C 1.8498 1.4155 2.0882
O 1.4529 -1.0549 0.5540
C 0.4576 1.1728 1.5054
S 0.2115 -0.5429 1.0724
H 2.5751 1.0454 1.3620
C 1.0854 -1.3986 -2.4383
C -2.9588 0.8379 -0.8230
H -1.5266 -0.6717 -2.2261
C -0.3733 -2.9609 -0.9951
C -1.7421 1.2579 -1.6218
H 1.6814 -1.4409 -3.3502
C 2.0395 2.9195 2.2525
H -0.8609 -3.9339 -1.0585
C 0.4054 -0.0312 -2.3960
H 0.5008 -3.0699 -0.3485
H -2.0855 0.7338 1.1397
Br 1.7284 1.3240 -1.8835
N -1.3891 -2.0709 -0.4068
C 0.1147 -2.5835 -2.3922
H -0.3212 1.4301 2.2234
H -1.9574 1.6078 -2.6311
H 0.3192 1.7498 0.5937
H -3.5445 1.6949 -0.4987
F -1.1228 2.3145 -0.9565
C -2.3585 0.0464 0.3420
H -1.6627 -2.4531 0.4917
H 3.0440 0.9171 3.8133
H -0.7315 -2.4425 -3.0700
H -3.0399 -0.6882 0.7629
C -0.8986 -0.0078 -1.6194
H 1.7700 -1.4820 -1.5988
H 1.9708 -0.3878 3.3015
H 1.3112 3.3267 2.9564
H 1.9226 3.4407 1.3024
H 1.3129 1.0139 4.1439
H -3.5885 0.2016 -1.4450
C -1.1003 -0.6607 -0.2250
O -0.3872 -1.2209 2.1970
H 3.0347 3.1351 2.6407
SMILES: CC(C)CS(=O)(=O)[C@@]12CC[C@@H](F)[C@H]1[C@@H](Br)CCCN2

42
C13H23BrFNO2S
H -2.4109 -3.6421 -0.0178
C 0.6955 2.1952 0.1483
H 3.8283 1.5957 0.4749
H -2.2751 1.8203 -0.6790
H -2.2063 0.1907 0.9658
C -0.4461 2.8875 -0.5874
C 2.0542 2.3615 -0.5363
H -1.1091 -1.7546 0.6355
C -1.8652 2.6363 -0.0859
C 2.9370 1.2222 -0.0244
H -2.4595 3.5211 -0.3053
C 2.0654 0.3960 0.9279
C -1.4750 -4.0918 -0.3483
H -0.0542 -0.3569 2.1669
H 0.7946 2.6754 1.1270
H 3.2415 0.6332 -0.8849
H 1.2398 -4.2144 -0.7303
C -1.6657 0.8172 1.6870
Br -0.0627 4.8248 -0.4418
H -0.9845 -4.5379 0.5193
C 0.6982 -3.7278 -1.5448
H 0.4370 -4.4945 -2.2737
H -1.7109 -4.8944 -1.0460
H 0.6066 -2.2359 0.6320
H -2.0353 0.5659 2.6814
S 0.1304 -0.4200 -0.8239
F 1.9146 2.2698 -1.9160
H 2.1902 0.7265 1.9596
O 1.2689 -0.6275 -1.6752
H 2.2968 -0.6678 0.8831
C -0.2438 -1.9584 0.0062
C -0.5646 -3.0630 -1.0105
O -1.1029 0.0365 -1.4101
C 0.6016 0.7036 0.5651
H 1.3594 -3.0079 -2.0193
H -1.3943 2.9330 2.0201
H 2.4621 3.3503 -0.3417
H -0.3812 2.7012 -1.6535
C -1.9961 2.2750 1.3892
N -0.2324 0.5350 1.7279
H -1.1091 -2.6066 -1.8407
H -3.0369 2.4276 1.6795
SMILES: CC(C)CS(=O)(=O)[C@@]12CC[C@@H](F)[C@H]1[C@H](Br)CCCN2

30
C10H15NO3S
C 2.7904 -0.6042 -1.9543
C -0.7645 0.6200 0.7650
N 0.4736 0.0940 -2.2991
H 4.7756 -1.2303 -1.4931
H 3.0526 -0.1949 -2.9161
C -2.8782 0.2495 2.1245
H -0.1787 0.7803 1.6715
O -1.4106 -1.3675 -0.7907
C 1.1279 -1.1090 -0.2910
H -2.3397 0.4543 3.0516
H -3.3690 2.8033 1.2616
H -0.3952 -0.4302 -2.2933
H -2.7602 0.7271 0.0394
C -2.2343 0.9907 0.9591
H -0.3287 1.1958 -0.0539
O 0.8649 0.2583 -3.6508
H 0.8030 1.2071 -3.7827
H 4.1721 -2.2159 0.7013
C -2.3275 2.4991 1.1639
S -0.5263 -1.0843 0.3134
H -2.8810 -0.8272 1.9728
O -0.5850 -1.9036 1.4879
H 1.7933 -2.1330 1.4515
H -1.8906 3.0464 0.3286
H -1.8060 2.7956 2.0756
C 1.4599 -0.5538 -1.5404
C 2.0991 -1.7040 0.5084
H -3.9076 0.5831 2.2520
C 3.7522 -1.1961 -1.1467
C 3.4186 -1.7506 0.0840
SMILES: CC(C)CS(=O)(=O)c1ccccc1NO

34
C9H15F3N3O2PS
C 0.9342 -1.6812 0.1100
C -0.3831 -1.3026 1.6946
H -0.6809 1.4100 1.7989
H 0.7385 2.4940 -2.5802
N 0.1796 -2.7655 0.1156
C -1.6079 1.0826 2.2693
N 0.6358 -0.7509 1.0506
H 1.3342 0.6637 -4.2990
H -0.3189 0.0506 -4.2751
H 2.7283 0.4757 -2.2373
N -0.6466 -2.5043 1.1430
P -1.3623 -0.5792 3.0527
C 1.8842 0.2095 -1.5973
C 0.0330 1.7821 -2.1477
H -0.1004 2.0320 -1.0949
C 0.0274 -0.1157 4.1542
C 0.5410 0.3546 -2.3168
H 1.0283 -1.0345 -3.9093
H 0.4394 -1.0197 4.5987
H -1.8801 1.7888 3.0536
F -3.8977 0.8316 1.7684
H 1.9347 0.8105 -0.6895
C -2.7022 1.1107 1.2390
F -2.4884 0.2214 0.2565
S 2.2496 -1.4362 -1.0560
C 0.6535 -0.0209 -3.7890
H -0.3558 0.5139 4.9561
H -0.1797 -0.3170 -1.8405
H 0.8123 0.4071 3.6105
O 3.4767 -1.4047 -0.3220
O 2.0606 -2.3714 -2.1193
H -0.9247 1.9102 -2.6508
H -1.3684 -3.1599 1.3903
F -2.7942 2.3146 0.6628
SMILES: CC(C)CS(=O)(=O)c1n[nH]c([P@@](C)CC(F)(F)F)n1

21
C5H9N3O3S
H -0.5858 -2.5858 1.0783
H 0.2464 -0.1561 -1.7223
C -0.0246 -1.0421 -1.1504
C 0.4752 -2.4643 0.8536
N -1.9300 1.8455 -0.1271
H 0.9024 -0.1027 2.0846
H -0.7180 -0.0151 1.3912
O 1.9299 1.6422 -0.1426
C -0.6042 2.0424 -0.4532
H 0.2121 -1.9093 -1.7651
C 0.7302 -1.1243 0.1711
H 0.7757 -3.2839 0.2030
H -1.1040 -1.0378 -0.9836
N -2.6107 2.2794 -1.0862
N -0.4623 2.5990 -1.6151
S 0.7411 1.6343 0.6426
O 0.5803 2.4967 1.7681
O -1.7300 2.7735 -2.0509
H 1.7982 -1.0259 -0.0307
C 0.3470 -0.0161 1.1478
H 1.0313 -2.5497 1.7868
SMILES: CC(C)CS(=O)(=O)c1nnon1